# Binding of pairs of molecules, calculated (gas phase, best geometry found, against the relaxed molecules far apart, ±0.4 kJ/mol)

pair	interaction energy (kJ/mol)	closest contact
O=CC=S with hydrogen sulfide (S)	-13	O···H 2.33 Å
FCCCCCl with benzene (c1ccccc1)	-16	H···H 2.74 Å